# Calculated conformers of CC(=O)C[C@H]1C=C[C@@H](CC#N)C=C1 (gas phase, atoms numbered as in the SMILES, hydrogens last, ±0.1 kcal/mol)

| conformer | shape | energy above the lowest (kcal/mol) |
| --- | --- | --- |
| 1 | C1-C2-C4-C5 -168°; C2-C4-C5-C6 66°; C7-C8-C9-C10 61° | 0.00 |
| 2 | C1-C2-C4-C5 -169°; C2-C4-C5-C6 67°; C7-C8-C9-C10 -176° | 1.52 |
| 3 | C1-C2-C4-C5 169°; C2-C4-C5-C6 169°; C7-C8-C9-C10 -60° | 1.53 |
| 4 | C1-C2-C4-C5 -169°; C2-C4-C5-C6 67°; C7-C8-C9-C10 -61° | 1.68 |
| 5 | C1-C2-C4-C5 106°; C2-C4-C5-C6 -57°; C7-C8-C9-C10 -57° | 2.29 |